Calculated bond lengths and angles of CC(C)([C@@H](N)C(N)=O)[C@]12CCC[C@@]13NC[C@H]3CCO2 (isolated molecules, atoms numbered as in the SMILES, hydrogens last)

{"bond": "C1-C2", "length_angstrom": 1.539}
{"bond": "C2-C3", "length_angstrom": 1.537}
{"bond": "C2-C4", "length_angstrom": 1.565}
{"bond": "C4-N5", "length_angstrom": 1.463}
{"bond": "C4-C6", "length_angstrom": 1.537}
{"bond": "C6-N7", "length_angstrom": 1.356}
{"bond": "C6=O8", "length_angstrom": 1.219}
{"bond": "C2-C9", "length_angstrom": 1.607}
{"bond": "C9-C10", "length_angstrom": 1.543}
{"bond": "C10-C11", "length_angstrom": 1.553}
{"bond": "C11-C12", "length_angstrom": 1.554}
{"bond": "C12-C13", "length_angstrom": 1.518}
{"bond": "C13-N14", "length_angstrom": 1.506}
{"bond": "N14-C15", "length_angstrom": 1.480}
{"bond": "C15-C16", "length_angstrom": 1.534}
{"bond": "C16-C17", "length_angstrom": 1.529}
{"bond": "C17-C18", "length_angstrom": 1.522}
{"bond": "C18-O19", "length_angstrom": 1.432}
{"bond": "C13-C9", "length_angstrom": 1.542}
{"bond": "O19-C9", "length_angstrom": 1.428}
{"bond": "C16-C13", "length_angstrom": 1.545}

{"angle": "C1-C2-C3", "value_degrees": 106.3}
{"angle": "C1-C2-C4", "value_degrees": 107.1}
{"angle": "C1-C2-C9", "value_degrees": 114.1}
{"angle": "C3-C2-C4", "value_degrees": 109.7}
{"angle": "C3-C2-C9", "value_degrees": 112.3}
{"angle": "C4-C2-C9", "value_degrees": 107.2}
{"angle": "C2-C4-N5", "value_degrees": 115.4}
{"angle": "C2-C4-C6", "value_degrees": 113.4}
{"angle": "N5-C4-C6", "value_degrees": 109.2}
{"angle": "C4-C6-N7", "value_degrees": 114.4}
{"angle": "C4-C6-O8", "value_degrees": 123.4}
{"angle": "N7-C6-O8", "value_degrees": 122.1}
{"angle": "C2-C9-C10", "value_degrees": 112.3}
{"angle": "C2-C9-C13", "value_degrees": 116.8}